Bond dissociation enthalpy by substituent, computed (isolated molecules, 298.15 K, from a machine-learned potential, ±0.5 kcal/mol):

substituent	molecule	product	bond dissociation enthalpy (kcal/mol)
4-(trifluoromethyl)phenyl	CCCC(CN)c1ccc(C(F)(F)F)cc1	CCC[CH]c1ccc(C(F)(F)F)cc1 + [CH2]N	70.5
methylthio	CCCC(CN)SC	CCC[CH]SC + [CH2]N	75.6
carbamoyl	CCCC(CN)C(N)=O	CCC[CH]C(N)=O + [CH2]N	77.6
methyl	CCCC(C)CN	C[CH]CCC + [CH2]N	80.1
allyl	C=CCC(CN)CCC	C=CC[CH]CCC + [CH2]N	80.3
H	CCCCCN	[CH2]CCC + [CH2]N	81.7
hydroxy	CCCC(O)CN	CCC[CH]O + [CH2]N	82.3
hydroxymethyl	CCCC(CN)CO	CCC[CH]CO + [CH2]N	83.8

substituent	molecule	product	bond dissociation enthalpy (kcal/mol)
tert-butyl	CC(C)(C)CNCCN	CC(C)(C)C[N]CCN + [H]	92.4
isopropyl	CC(C)CNCCN	CC(C)C[N]CCN + [H]	93.2
amino	NCCNCN	NCC[N]CN + [H]	93.3
H	CNCCN	C[N]CCN + [H]	93.4
ethyl	CCCNCCN	CCC[N]CCN + [H]	93.4
aminomethyl	NCCNCCN	NCC[N]CCN + [H]	93.6
hydroxymethyl	NCCNCCO	NCC[N]CCO + [H]	93.7
methyl	CCNCCN	CC[N]CCN + [H]	93.8
vinyl	C=CCNCCN	C=CC[N]CCN + [H]	93.9
carbamoyl	NCCNCC(N)=O	NCC[N]CC(N)=O + [H]	94.0
benzyl	NCCNCCc1ccccc1	NCC[N]CCc1ccccc1 + [H]	94.0
cyclopropyl	NCCNCC1CC1	NCC[N]CC1CC1 + [H]	94.5
dimethylamino	CN(C)CNCCN	CN(C)C[N]CCN + [H]	94.6
methylthio	CSCNCCN	CSC[N]CCN + [H]	94.9
formyl	NCCNCC=O	NCC[N]CC=O + [H]	95.4
trifluoromethyl	NCCNCC(F)(F)F	NCC[N]CC(F)(F)F + [H]	95.5
acetyl	CC(=O)CNCCN	CC(=O)C[N]CCN + [H]	95.6
phenyl	NCCNCc1ccccc1	NCC[N]Cc1ccccc1 + [H]	95.7
acetamido	CC(=O)NCNCCN	CC(=O)NC[N]CCN + [H]	96.0
ethynyl	C#CCNCCN	C#CC[N]CCN + [H]	96.2
methylsulfonyl	CS(=O)(=O)CNCCN	CS(=O)(=O)C[N]CCN + [H]	96.3
cyano	N#CCNCCN	N#CC[N]CCN + [H]	96.4
mercapto	NCCNCS	NCC[N]CS + [H]	96.5
carboxy	NCCNCC(=O)O	NCC[N]CC(=O)O + [H]	96.5
methoxy	COCNCCN	COC[N]CCN + [H]	96.9
methoxycarbonyl	COC(=O)CNCCN	COC(=O)C[N]CCN + [H]	97.0
acetoxy	CC(=O)OCNCCN	CC(=O)OC[N]CCN + [H]	97.1
hydroxy	NCCNCO	NCC[N]CO + [H]	98.1
chloro	NCCNCCl	NCC[N]CCl + [H]	98.6
fluoro	NCCNCF	NCC[N]CF + [H]	99.6
bromo	NCCNCBr	NCC[N]CBr + [H]	100.2
nitro	NCCNC[N+](=O)[O-]	NCC[N]C[N+](=O)[O-] + [H]	100.8

substituent	molecule	product	bond dissociation enthalpy (kcal/mol)
azidocarbonyl	CN(C)c1cccnc1C(=O)N=[N+]=[N-]	CN(C)c1c[c]cnc1C(=O)N=[N+]=[N-] + [H]	111.4
dimethoxyphosphoryl	COP(=O)(OC)c1ncccc1N(C)C	COP(=O)(OC)c1nc[c]cc1N(C)C + [H]	112.3
tert-butyl	CN(C)c1cccnc1C(C)(C)C	CN(C)c1c[c]cnc1C(C)(C)C + [H]	112.3
H	CN(C)c1cccnc1 (3-dimethylaminopyridine)	CN(C)c1c[c]cnc1 + [H]	112.4
benzyl	CN(C)c1cccnc1Cc1ccccc1	CN(C)c1c[c]cnc1Cc1ccccc1 + [H]	112.4
aminomethyl	CN(C)c1cccnc1CN	CN(C)c1c[c]cnc1CN + [H]	112.5
methyl	Cc1ncccc1N(C)C	Cc1nc[c]cc1N(C)C + [H]	112.5
peroxycarboxy	CN(C)c1cccnc1C(=O)OO	CN(C)c1c[c]cnc1C(=O)OO + [H]	112.5
vinyl	C=Cc1ncccc1N(C)C	C=Cc1nc[c]cc1N(C)C + [H]	112.6
trifluoromethyl	CN(C)c1cccnc1C(F)(F)F	CN(C)c1c[c]cnc1C(F)(F)F + [H]	112.6
methylsulfonyl	CN(C)c1cccnc1S(C)(=O)=O	CN(C)c1c[c]cnc1S(C)(=O)=O + [H]	112.7
cyclopropyl	CN(C)c1cccnc1C1CC1	CN(C)c1c[c]cnc1C1CC1 + [H]	112.8
cyano	CN(C)c1cccnc1C#N	CN(C)c1c[c]cnc1C#N + [H]	112.8
phosphono	CN(C)c1cccnc1P(=O)(O)O	CN(C)c1c[c]cnc1P(=O)(O)O + [H]	113.1
methylthio	CSc1ncccc1N(C)C	CSc1nc[c]cc1N(C)C + [H]	113.2
chloro	CN(C)c1cccnc1Cl	CN(C)c1c[c]cnc1Cl + [H]	113.2
nitro	CN(C)c1cccnc1[N+](=O)[O-]	CN(C)c1c[c]cnc1[N+](=O)[O-] + [H]	113.3
amino	CN(C)c1cccnc1N	CN(C)c1c[c]cnc1N + [H]	113.7
methoxy	COc1ncccc1N(C)C	COc1nc[c]cc1N(C)C + [H]	113.8
fluoro	CN(C)c1cccnc1F	CN(C)c1c[c]cnc1F + [H]	114.1
sulfooxy	CN(C)c1cccnc1OS(=O)(=O)O	CN(C)c1c[c]cnc1OS(=O)(=O)O + [H]	114.6